**Computed reaction energies (isolated molecules, 298.15 K, ±0.5 to 1 kcal/mol)**

reaction: ΔH (kcal/mol) | Gibbs energy of reaction (kcal/mol)
- CNc1cc(Cl)c(Cl)c(C#CN)c1OCCNN + methane, C = CCOc1c(NC)cc(Cl)c(Cl)c1C#CN + CNN: 5.3 | 1.8
- CNc1cc(Cl)c(Cl)c(C#CN)c1OCCNN + chlorine, ClCl = CNc1cc(Cl)c(Cl)c(C#CN)c1OC(Cl)CNN + hydrogen chloride, Cl: -35.6 | -34.3
- CC(C)N1CCN(c2ccccc2)CC1 + chlorine, ClCl = CC(C)N1CCN(c2ccccc2Cl)CC1 + hydrogen chloride, Cl: -34.4 | -33.5
- CC(C)N1CCN(c2ccccc2)CC1 + nitric acid, O[N+](=O)[O-] = CC(C)N1CCN(c2ccccc2[N+](=O)[O-])CC1 + water, O: -32.0 | -30.3
- COC1CC(C(N)=O)C(=O)O1 + chlorine, ClCl = COC1CC(Cl)(C(N)=O)C(=O)O1 + hydrogen chloride, Cl: -23.1 | -22.5
- COC1CC(C(N)=O)C(=O)O1 + methane, C = COC1CC(C)C(=O)O1 + formamide, NC=O: 9.6 | 6.9
- O=CCC[N+](=O)[O-] + hydrogen, [H][H] = O=[N+]([O-])CCCO: -18.1 | -9.6
- O=CCC[N+](=O)[O-] + hydrogen peroxide, OO = O=C(O)CC[N+](=O)[O-] + water, O: -88.7 | -87.3
- C1CC2COC2O1 + chlorine, ClCl = ClC12CCOC1OC2 + hydrogen chloride, Cl: -30.1 | -29.5
- C1CC2COC2O1 + chlorine, ClCl = ClC12OCCC1CO2 + hydrogen chloride, Cl: -32.0 | -31.4
- O=C(O)CC1=CC1Oc1ccccc1 = CC1=CC1Oc1ccccc1 + carbon dioxide, O=C=O: -8.4 | -19.5
- O=C(O)CC1=CC1Oc1ccccc1 + bromine, BrBr = O=C(O)CC1(Br)C(Br)C1Oc1ccccc1: -41.1 | -28.6